Proton affinities (computed, isolated molecules, 298.15 K, ±2 kJ/mol)

NC(=O)C1COC(C(N)=O)C1

ion formed: atom; proton affinity (kJ/mol)
- NC(=O)C1COC(C(N)=[OH+])C1: O; 951.7
- NC(=O)C1CC(C(N)=[OH+])CO1: O; 946.5

NC(=O)C1COC(Cl)C1

- NC(=[OH+])C1COC(Cl)C1: O; 885.9

NC(=O)C1COC(F)C1

- NC(=[OH+])C1COC(F)C1: O; 887.7